## Bond dissociation enthalpies (calculated, gas phase, 298.15 K, from a machine-learned potential, ±0.02 eV)

### CC(C)(C)C1CC(C(F)(F)F)C(=O)O1

bond	radicals formed	bond dissociation enthalpy (eV)
C-C	tert-butyl radical, C[C](C)C + O=C1O[CH]CC1C(F)(F)F	3.803
C-C	methyl radical, [CH3] + C[C](C)C1CC(C(F)(F)F)C(=O)O1	3.814
C-C	CC(C)(C)C1C[CH]C(=O)O1 + F[C](F)F	3.972
C-H	CC(C)(C)[C]1CC(C(F)(F)F)C(=O)O1 + hydrogen atom, [H]	4.181
C-H	CC(C)(C)C1C[C](C(F)(F)F)C(=O)O1 + hydrogen atom, [H]	4.206
C-H	CC(C)(C)C1[CH]C(C(F)(F)F)C(=O)O1 + hydrogen atom, [H]	4.298
C-H	[CH2]C(C)(C)C1CC(C(F)(F)F)C(=O)O1 + hydrogen atom, [H]	4.444
C-F	CC(C)(C)C1CC([C](F)F)C(=O)O1 + fluorine atom, [F]	5.490

### CC(C)(C)C1CC(C2CC2)C(=O)O1

bond	radicals formed	bond dissociation enthalpy (eV)
C-C	tert-butyl radical, C[C](C)C + O=C1O[CH]CC1C1CC1	3.769
C-H	CC(C)(C)C1C[C](C2CC2)C(=O)O1 + hydrogen atom, [H]	3.803
C-C	methyl radical, [CH3] + C[C](C)C1CC(C2CC2)C(=O)O1	3.812
C-C	CC(C)(C)C1C[CH]C(=O)O1 + [CH]1CC1	4.049
C-H	CC(C)(C)[C]1CC(C2CC2)C(=O)O1 + hydrogen atom, [H]	4.163
C-H	CC(C)(C)C1[CH]C(C2CC2)C(=O)O1 + hydrogen atom, [H]	4.281
C-H	[CH2]C(C)(C)C1CC(C2CC2)C(=O)O1 + hydrogen atom, [H]	4.416
C-H	CC(C)(C)C1CC([C]2CC2)C(=O)O1 + hydrogen atom, [H]	4.577
C-H	CC(C)(C)C1CC(C2[CH]C2)C(=O)O1 + hydrogen atom, [H]	4.716

### CC(C)(C)C1CC(C2CC2)OC1=O

bond	radicals formed	bond dissociation enthalpy (eV)
C-C	tert-butyl radical, C[C](C)C + O=C1[CH]CC(C2CC2)O1	3.544
C-C	methyl radical, [CH3] + C[C](C)C1CC(C2CC2)OC1=O	3.765
C-H	CC(C)(C)[C]1CC(C2CC2)OC1=O + hydrogen atom, [H]	3.986
C-H	CC(C)(C)C1C[C](C2CC2)OC1=O + hydrogen atom, [H]	4.101
C-C	CC(C)(C)C1C[CH]OC1=O + [CH]1CC1	4.279
C-H	CC(C)(C)C1[CH]C(C2CC2)OC1=O + hydrogen atom, [H]	4.300
C-H	[CH2]C(C)(C)C1CC(C2CC2)OC1=O + hydrogen atom, [H]	4.430
C-H	CC(C)(C)C1CC([C]2CC2)OC1=O + hydrogen atom, [H]	4.671
C-H	CC(C)(C)C1CC(C2[CH]C2)OC1=O + hydrogen atom, [H]	4.738